## Bonds broken and formed, calculated (isolated molecules, 298.15 K, bond dissociation enthalpies in kJ/mol, machine-learned potential, ±2 kJ/mol)

NC1CCSCC1F + ClCl -> NC1(Cl)CCSCC1F + Cl; broken C-H in NC1CCSCC1F 381.6, Cl-Cl in ClCl 242.0; formed C-Cl in NC1(Cl)CCSCC1F 338.3, H-Cl in Cl 431.1; ΔH 623.6 - 769.4 = -145.8 kJ/mol